Conformers (calculated, isolated molecules, atoms numbered as in the SMILES, hydrogens last, ±0.1 kcal/mol)

CC(=O)OCC(=O)/C=C(/O)Cc1ccccc1

conformer,shape,ΔE (kcal/mol)
1,C1-C2-O4-C5 178°; C2-O4-C5-C6 -66°; O4-C5-C6-O7 157°; C5-C6-C8-C9 154°; C8-C9-O10-H24 166°,0.00
2,C1-C2-O4-C5 171°; C2-O4-C5-C6 -74°; O4-C5-C6-O7 -1°; C5-C6-C8-C9 174°; C8-C9-O10-H24 173°,0.08
3,C1-C2-O4-C5 172°; C2-O4-C5-C6 -74°; O4-C5-C6-O7 -1°; C5-C6-C8-C9 179°; C8-C9-O10-H24 169°,0.09
4,C1-C2-O4-C5 -180°; C2-O4-C5-C6 70°; O4-C5-C6-O7 -161°; C5-C6-C8-C9 -165°; C8-C9-O10-H24 169°,0.98
5,C1-C2-O4-C5 -178°; C2-O4-C5-C6 -169°; O4-C5-C6-O7 -163°; C5-C6-C8-C9 173°; C8-C9-O10-H24 176°,1.55

CC(=O)OCC(=O)/C=C(/O)Cl

conformer,shape,ΔE (kcal/mol)
1,C1-C2-O4-C5 171°; C2-O4-C5-C6 -75°; O4-C5-C6-O7 -1°; C5-C6-C8-C9 179°; C8-C9-O10-H18 180°,0.00
2,C1-C2-O4-C5 -179°; C2-O4-C5-C6 -73°; O4-C5-C6-O7 164°; C5-C6-C8-C9 176°; C8-C9-O10-H18 180°,0.76
3,C1-C2-O4-C5 171°; C2-O4-C5-C6 -75°; O4-C5-C6-O7 0°; C5-C6-C8-C9 1°; C8-C9-O10-H18 179°,1.07
4,C1-C2-O4-C5 -179°; C2-O4-C5-C6 -174°; O4-C5-C6-O7 -168°; C5-C6-C8-C9 180°; C8-C9-O10-H18 -180°,1.27

CC(=O)OCC(=O)/C=C(/O)F

conformer,shape,ΔE (kcal/mol)
1,C1-C2-O4-C5 173°; C2-O4-C5-C6 -75°; O4-C5-C6-O7 0°; C5-C6-C8-C9 1°; C8-C9-O10-H18 178°,0.00
2,C1-C2-O4-C5 172°; C2-O4-C5-C6 -74°; O4-C5-C6-O7 -2°; C5-C6-C8-C9 -179°; C8-C9-O10-H18 -178°,0.62
3,C1-C2-O4-C5 179°; C2-O4-C5-C6 74°; O4-C5-C6-O7 -164°; C5-C6-C8-C9 -176°; C8-C9-O10-H18 -179°,1.35
4,C1-C2-O4-C5 179°; C2-O4-C5-C6 174°; O4-C5-C6-O7 167°; C5-C6-C8-C9 -176°; C8-C9-O10-H18 -179°,1.77
5,C1-C2-O4-C5 -180°; C2-O4-C5-C6 179°; O4-C5-C6-O7 0°; C5-C6-C8-C9 1°; C8-C9-O10-H18 180°,2.25

CC(=O)OCC(=O)/C=C(/O)c1ccc(C#N)cc1

conformer,shape,ΔE (kcal/mol)
1,C1-C2-O4-C5 173°; C2-O4-C5-C6 -66°; O4-C5-C6-O7 -12°; C5-C6-C8-C9 -153°; C8-C9-O10-H25 -168°,0.00
2,C1-C2-O4-C5 180°; C2-O4-C5-C6 -65°; O4-C5-C6-O7 156°; C5-C6-C8-C9 157°; C8-C9-O10-H25 168°,0.23
3,C1-C2-O4-C5 -178°; C2-O4-C5-C6 65°; O4-C5-C6-O7 -157°; C5-C6-C8-C9 -156°; C8-C9-O10-H25 -168°,0.24
4,C1-C2-O4-C5 173°; C2-O4-C5-C6 -66°; O4-C5-C6-O7 -12°; C5-C6-C8-C9 -155°; C8-C9-O10-H25 7°,0.26